# Isomers, computed (isolated molecules, 298.15 K)

## C11H9F4NO2 (±0.3 kcal/mol)

{"isomer": "O=C(CCF)O/N=C\\c1ccc(C(F)(F)F)cc1", "enthalpy_above_the_lowest_of_these_kcal_per_mol": 2.3}
{"isomer": "O=C(CCF)O/N=C/c1ccc(C(F)(F)F)cc1", "enthalpy_above_the_lowest_of_these_kcal_per_mol": 0.0}

## C9H9N5O5S2 (±0.9 kcal/mol)

{"isomer": "NC(=O)c1nnn(C(=O)Oc2cc(S)[nH]c2O)c1OCS", "enthalpy_above_the_lowest_of_these_kcal_per_mol": 10.7}
{"isomer": "NC(=O)c1nnc(CCC(=O)S(=O)(=O)Nc2ccsn2)o1", "enthalpy_above_the_lowest_of_these_kcal_per_mol": 0.0}

## C9H17NO3 (±0.2 kcal/mol)

{"isomer": "COC(=O)C/N=C(/CC(C)C)OC", "enthalpy_above_the_lowest_of_these_kcal_per_mol": 4.1}
{"isomer": "COC(=O)C/N=C(\\CC(C)C)OC", "enthalpy_above_the_lowest_of_these_kcal_per_mol": 0.0}

## C9H17NOSi (±0.2 kcal/mol)

{"isomer": "C#CC/N=C(/C[Si](C)(C)C)OC", "enthalpy_above_the_lowest_of_these_kcal_per_mol": 5.4}
{"isomer": "C#CC/N=C(\\C[Si](C)(C)C)OC", "enthalpy_above_the_lowest_of_these_kcal_per_mol": 0.0}

## C7H7FO (±0.4 kcal/mol)

{"isomer": "C#C[C@H](C=C)O/C=C\\F", "enthalpy_above_the_lowest_of_these_kcal_per_mol": 86.0}
{"isomer": "CC#C[C@H](C=O)/C=C\\F", "enthalpy_above_the_lowest_of_these_kcal_per_mol": 59.7}
{"isomer": "Fc1cocc1C1CC1", "enthalpy_above_the_lowest_of_these_kcal_per_mol": 41.9}
{"isomer": "F/C=C\\Cc1ccco1", "enthalpy_above_the_lowest_of_these_kcal_per_mol": 28.6}
{"isomer": "O=C1C=CC=C[C@H]1CF", "enthalpy_above_the_lowest_of_these_kcal_per_mol": 17.9}
{"isomer": "COc1cccc(F)c1", "enthalpy_above_the_lowest_of_these_kcal_per_mol": 8.1}
{"isomer": "OCc1ccc(F)cc1", "enthalpy_above_the_lowest_of_these_kcal_per_mol": 3.2}
{"isomer": "Oc1ccc(CF)cc1", "enthalpy_above_the_lowest_of_these_kcal_per_mol": 0.0}

## C15H20N6S (±0.3 kcal/mol)

{"isomer": "C[C@H](c1cnn[nH]1)[C@@H]1NCN[C@](C)(C#Cc2nccs2)[C@@H]1C", "enthalpy_above_the_lowest_of_these_kcal_per_mol": 8.4}
{"isomer": "C[C@H](c1cnn[nH]1)[C@H]1NCN[C@@](C)(C#Cc2nccs2)[C@@H]1C", "enthalpy_above_the_lowest_of_these_kcal_per_mol": 5.3}
{"isomer": "C[C@H]1[C@H]([C@H](C)c2cnn[nH]2)NCN[C@@]1(C)C#Cc1nccs1", "enthalpy_above_the_lowest_of_these_kcal_per_mol": 0.5}
{"isomer": "C[C@H](c1cnn[nH]1)[C@@H]1NCN[C@@](C)(C#Cc2nccs2)[C@@H]1C", "enthalpy_above_the_lowest_of_these_kcal_per_mol": 0.0}